Reaction thermochemistry, computed (gas phase, 298.15 K, ±0.9 kcal/mol)

{"reaction": "COC(=O)C(c1ccc(C#N)nn1)C(C)C + O → COC(=O)C(c1ccc(C(N)=O)nn1)C(C)C", "type": "addition of water to the C≡N bond", "delta_h_kcal_per_mol": -25.9, "delta_g_kcal_per_mol": -14.3}
{"reaction": "COC(=O)C1(C#N)CNC(F)(Br)C1 + ClCl → COC(=O)C1(C#N)CC(F)(Br)NC1Cl + Cl", "type": "chlorination of a saturated carbon", "delta_h_kcal_per_mol": -31.0, "delta_g_kcal_per_mol": -30.5}
{"reaction": "COC(=O)C1(C(C)(C)C)NCC(OC(F)(F)F)C1S + C → CC(C)C + COC(=O)C1(C)NCC(OC(F)(F)F)C1S", "type": "exchange of groups with methane", "delta_h_kcal_per_mol": 1.5, "delta_g_kcal_per_mol": -1.1}
{"reaction": "COC(=O)C1(C(C)=O)CCCOCC1 + CN → CN=C(C)C1(C(=O)OC)CCCOCC1 + O", "type": "imine formation with methylamine", "delta_h_kcal_per_mol": -0.1, "delta_g_kcal_per_mol": 0.6}